Vibrations, computed (isolated molecules, harmonic)

O=C(/C=C\[C@H](O)CO)c1ccccc1, C11H12O3

Frequencies (harmonic, cm-1): 28, 46, 79, 98, 143, 164, 168, 224, 287, 317, 370, 410, 412, 443, 458, 468, 524, 613, 624, 672, 692, 705, 725, 766, 810, 851, 865, 925, 939, 955, 999, 1012, 1016, 1019, 1031, 1054, 1064, 1099, 1107, 1138, 1176, 1197, 1207, 1230, 1272, 1287, 1332, 1342, 1352, 1388, 1418, 1440, 1461, 1484, 1508, 1530, 1627, 1647, 1662, 1704, 3019, 3038, 3103, 3166, 3185, 3189, 3195, 3202, 3210, 3214, 3721, 3808
Zero-point energy: 132.4 kcal/mol
Entropy at 298.15 K (vibrations below 60 cm^-1 counted as 60): 471.3 J/(mol K)
Rotational constants (GHz): 2.279, 0.284, 0.261

C[Si](C)(COC(F)(F)F)c1nc2ccc(C(F)(F)F)nc2o1, C11H10F6N2O2Si

Frequencies (harmonic, cm-1): 10, 21, 26, 27, 31, 51, 87, 96, 119, 128, 142, 158, 173, 175, 179, 203, 221, 249, 273, 313, 321, 377, 417, 428, 439, 444, 445, 510, 552, 591, 600, 607, 623, 651, 683, 685, 686, 698, 718, 729, 774, 781, 788, 811, 829, 845, 862, 872, 876, 888, 923, 945, 985, 1070, 1115, 1125, 1149, 1195, 1207, 1216, 1246, 1252, 1263, 1287, 1291, 1296, 1300, 1333, 1352, 1386, 1434, 1458, 1459, 1465, 1471, 1484, 1511, 1538, 1648, 1654, 3036, 3036, 3054, 3113, 3123, 3125, 3125, 3126, 3216, 3236
Zero-point energy: 132.2 kcal/mol
Entropy at 298.15 K (vibrations below 60 cm^-1 counted as 60): 647.6 J/(mol K)
Rotational constants (GHz): 0.780, 0.082, 0.078

Cc1ccc([C@H](Cl)CCP(C)C)cc1, C12H18ClP

Frequencies (harmonic, cm-1): 27, 32, 34, 43, 72, 91, 143, 167, 188, 198, 211, 218, 234, 276, 311, 331, 362, 409, 415, 456, 522, 544, 645, 650, 699, 710, 730, 732, 773, 806, 823, 838, 848, 854, 876, 927, 963, 964, 978, 986, 1004, 1010, 1040, 1065, 1092, 1130, 1156, 1198, 1204, 1230, 1242, 1264, 1296, 1316, 1326, 1332, 1341, 1365, 1386, 1418, 1447, 1456, 1467, 1470, 1477, 1482, 1496, 1497, 1502, 1555, 1625, 1664, 3016, 3022, 3024, 3039, 3044, 3073, 3089, 3105, 3110, 3111, 3111, 3126, 3127, 3128, 3169, 3169, 3184, 3187
Zero-point energy: 169.4 kcal/mol
Entropy at 298.15 K (vibrations below 60 cm^-1 counted as 60): 544.2 J/(mol K)
Rotational constants (GHz): 0.672, 0.336, 0.248

NC(=O)c1onc2ccncc12, C7H5N3O2

Frequencies (harmonic, cm-1): 61, 115, 135, 210, 234, 274, 325, 399, 440, 505, 537, 574, 583, 616, 638, 705, 759, 782, 799, 818, 915, 937, 954, 995, 1019, 1063, 1102, 1201, 1243, 1286, 1343, 1380, 1411, 1467, 1494, 1553, 1591, 1627, 1688, 1764, 3196, 3199, 3227, 3607, 3747
Zero-point energy: 75.1 kcal/mol
Entropy at 298.15 K (vibrations below 60 cm^-1 counted as 60): 400.0 J/(mol K)
Rotational constants (GHz): 2.065, 0.753, 0.552

F[C@]12CCCC[C@H]1C[C@@H]2SC[C@@H]1CCS[C@@H]2SCSC[C@H]12, C16H25FS4

Frequencies (harmonic, cm-1): 20, 28, 41, 60, 85, 99, 119, 133, 143, 151, 191, 207, 226, 235, 241, 268, 283, 293, 300, 323, 328, 345, 371, 396, 410, 453, 467, 474, 507, 530, 576, 585, 685, 692, 699, 705, 716, 739, 754, 770, 775, 787, 800, 805, 819, 852, 877, 897, 898, 918, 928, 935, 960, 964, 976, 1008, 1022, 1037, 1049, 1074, 1083, 1090, 1096, 1101, 1114, 1135, 1145, 1147, 1156, 1176, 1183, 1187, 1208, 1213, 1223, 1225, 1241, 1243, 1264, 1272, 1275, 1278, 1286, 1295, 1297, 1303, 1318, 1332, 1343, 1356, 1366, 1368, 1377, 1386, 1394, 1399, 1404, 1432, 1459, 1467, 1472, 1479, 1488, 1491, 1497, 1506, 1514, 3020, 3022, 3023, 3032, 3034, 3036, 3042, 3051, 3051, 3054, 3057, 3063, 3068, 3070, 3074, 3075, 3078, 3090, 3091, 3093, 3102, 3105, 3115, 3131, 3133
Zero-point energy: 244.2 kcal/mol
Entropy at 298.15 K (vibrations below 60 cm^-1 counted as 60): 622.3 J/(mol K)
Rotational constants (GHz): 0.352, 0.143, 0.138

F[C@]12CCCC[C@@H]1C[C@H]2SC[C@H]1CCS[C@H]2SCSC[C@@H]12, C16H25FS4

Frequencies (harmonic, cm-1): 19, 35, 43, 76, 83, 107, 118, 137, 149, 178, 190, 216, 234, 244, 252, 255, 271, 277, 292, 323, 346, 357, 378, 389, 408, 428, 471, 476, 491, 529, 586, 588, 684, 687, 690, 707, 713, 740, 755, 766, 790, 802, 807, 808, 820, 845, 851, 872, 899, 913, 929, 931, 954, 966, 982, 986, 1021, 1035, 1042, 1068, 1081, 1086, 1090, 1108, 1128, 1136, 1146, 1154, 1160, 1166, 1183, 1204, 1206, 1213, 1224, 1227, 1241, 1246, 1256, 1271, 1273, 1275, 1283, 1285, 1311, 1314, 1319, 1332, 1338, 1355, 1361, 1370, 1375, 1383, 1394, 1405, 1407, 1434, 1464, 1470, 1473, 1475, 1487, 1491, 1492, 1504, 1512, 2998, 3025, 3034, 3035, 3039, 3045, 3048, 3049, 3050, 3053, 3059, 3061, 3065, 3075, 3076, 3087, 3093, 3100, 3104, 3106, 3111, 3112, 3118, 3134, 3139
Zero-point energy: 244.4 kcal/mol
Entropy at 298.15 K (vibrations below 60 cm^-1 counted as 60): 618.4 J/(mol K)
Rotational constants (GHz): 0.435, 0.130, 0.116